## Calculated tautomers (gas phase, 298.15 K, from a machine-learned potential, ±0.013 eV)

tautomer A: tautomer B | ΔH (A to B) (eV) | ΔG (A to B) (eV) | B at equilibrium (%)
- C#CC=C(C)O: C#CCC(=C)O | 0.372 | 0.371 | <1
- (2-oxopropyl)acetylene, C#CCC(C)=O: C#CCC(=C)O | 0.481 | 0.513 | <1